Calculated positions (Å), relaxed molecules. Atoms in the order of the SMILES, hydrogens last

atom x y z
C1 -0.341 0.539 -2.923
S2 -0.855 -0.671 -1.700
C3 -0.578 0.204 -0.210
C4 -0.845 -0.582 1.038
C5 0.346 -1.480 1.410
N6 1.609 -0.795 1.636
N7 -0.144 1.407 -0.280
O8 0.042 1.963 1.009
H9 0.706 0.792 -2.791
H10 -0.494 0.066 -3.891
H11 -0.947 1.436 -2.844
H12 -1.727 -1.206 0.877
H13 -1.059 0.110 1.850
H14 0.084 -2.030 2.314
H15 0.500 -2.218 0.622
H16 1.913 -0.346 0.782
H17 1.480 -0.048 2.306
H18 0.307 2.859 0.793

Bonds of each atom but hydrogen, with their lengths:
C1: S2 1.796, H9 1.085, H10 1.088, H11 1.085
S2: C1 1.796, C3 1.750
C3: S2 1.750, C4 1.499, N7 1.281
C4: C3 1.499, C5 1.537, H12 1.092, H13 1.088
C5: C4 1.537, N6 1.454, H14 1.090, H15 1.091
N6: C5 1.454, H16 1.012, H17 1.012
N7: C3 1.281, O8 1.416
O8: N7 1.416, H18 0.959

Double bond: C3=N7

SMILES: CS/C(CCN)=N/O

atom x y z
C1 -2.182 0.718 -1.523
C2 -1.804 -0.708 -1.187
O3 -1.215 -0.803 0.110
C4 0.072 -0.413 0.180
C5 0.740 -0.305 1.335
B6 2.221 0.123 1.333
O7 2.968 0.258 2.477
O8 2.847 0.393 0.147
H9 -2.873 1.109 -0.779
H10 -1.302 1.358 -1.546
H11 -2.662 0.758 -2.500
H12 -2.682 -1.349 -1.150
H13 -1.112 -1.117 -1.927
H14 0.554 -0.203 -0.771
H15 0.198 -0.525 2.248
H16 2.473 0.059 3.270
H17 3.762 0.647 0.287

Bonds of each atom but hydrogen, with their lengths:
C1: C2 1.513, H9 1.088, H10 1.088, H11 1.089
C2: C1 1.513, O3 1.428, H12 1.088, H13 1.093
O3: C2 1.428, C4 1.347
C4: O3 1.347, C5 1.339, H14 1.087
C5: C4 1.339, B6 1.542, H15 1.084
B6: C5 1.542, O7 1.373, O8 1.368
O7: B6 1.373, H16 0.956
O8: B6 1.368, H17 0.960

Double bond: C4=C5

SMILES: CCO/C=C/B(O)O